Relaxed molecules: computed positions (Å); atoms in the order of the SMILES, hydrogens last

O1: at (0.522, 1.683, 1.663)
C2: at (0.077, 0.567, 1.707)
O3: at (-0.254, -0.047, 2.857)
C4: at (-0.183, -0.318, 0.521)
C5: at (0.223, 0.364, -0.773)
C6: at (-0.034, -0.510, -1.966)
F7: at (0.316, 0.100, -3.102)
F8: at (-1.329, -0.838, -2.076)
F9: at (0.656, -1.658, -1.903)
H10: at (-0.065, 0.579, 3.567)
H11: at (0.360, -1.252, 0.668)
H12: at (-1.243, -0.574, 0.519)
H13: at (-0.330, 1.290, -0.915)
H14: at (1.283, 0.612, -0.767)

SMILES: O=C(O)CCC(F)(F)F

C1: at (-3.555, 1.605, -0.737)
C2: at (-2.644, 1.423, 0.031)
C3: at (-1.527, 1.180, 0.940)
C4: at (-0.318, 0.569, 0.229)
C5: at (0.191, 1.461, -0.869)
C6: at (1.334, 2.140, -0.809)
O7: at (0.650, 0.346, 1.237)
C8: at (1.576, -0.676, 0.890)
C9: at (0.956, -2.032, 1.012)
C10: at (0.815, -2.908, 0.013)
S11: at (1.400, -2.628, -1.623)
H12: at (-4.362, 1.775, -1.405)
H13: at (-1.214, 2.114, 1.407)
H14: at (-1.838, 0.500, 1.732)
H15: at (-0.626, -0.389, -0.207)
H16: at (-0.453, 1.546, -1.736)
H17: at (1.979, 2.069, 0.055)
H18: at (1.643, 2.780, -1.622)
H19: at (1.964, -0.508, -0.118)
H20: at (2.403, -0.572, 1.591)
H21: at (0.578, -2.307, 1.989)
H22: at (0.351, -3.868, 0.185)
H23: at (0.699, -3.615, -2.186)

SMILES: C#CC[C@@H](C=C)OC/C=C\S

C1: at (1.274, 2.936, 1.118)
P2: at (0.762, 2.725, -0.629)
C3: at (-0.989, 3.265, -0.529)
C4: at (0.534, 0.867, -0.728)
O5: at (1.815, 0.358, -0.452)
O6: at (0.136, 0.551, -2.048)
C7: at (-0.531, 0.254, 0.184)
C8: at (-0.465, -1.250, 0.204)
C9: at (0.229, -1.913, 1.216)
C10: at (0.330, -3.301, 1.223)
C11: at (-0.263, -4.045, 0.211)
C12: at (-0.957, -3.394, -0.805)
C13: at (-1.056, -2.009, -0.810)
H14: at (1.361, 4.002, 1.327)
H15: at (2.250, 2.478, 1.259)
H16: at (0.566, 2.501, 1.824)
H17: at (-1.014, 4.355, -0.509)
H18: at (-1.518, 2.934, -1.422)
H19: at (-1.501, 2.888, 0.356)
H20: at (1.746, -0.604, -0.418)
H21: at (0.812, 0.911, -2.634)
H22: at (-0.383, 0.635, 1.195)
H23: at (-1.507, 0.584, -0.166)
H24: at (0.688, -1.335, 2.009)
H25: at (0.869, -3.798, 2.019)
H26: at (-0.187, -5.123, 0.213)
H27: at (-1.419, -3.968, -1.596)
H28: at (-1.581, -1.503, -1.608)

SMILES: CP(C)C(O)(O)Cc1ccccc1

C1: at (1.273, 1.031, 0.389)
S2: at (-0.215, 0.345, 1.041)
O3: at (-0.797, 1.283, 1.951)
O4: at (0.083, -0.997, 1.470)
C5: at (-1.262, 0.250, -0.382)
N6: at (-1.180, -0.631, -1.310)
N7: at (-0.220, -1.578, -1.278)
H8: at (1.624, 0.391, -0.419)
H9: at (1.988, 1.039, 1.209)
H10: at (1.073, 2.040, 0.041)
H11: at (-2.021, 1.015, -0.452)
H12: at (-0.446, -2.328, -1.906)
H13: at (0.101, -1.860, -0.359)

SMILES: CS(=O)(=O)/C=N\N

N1: at (-0.784, 1.079, 0.437)
C2: at (0.348, 0.214, 0.308)
N3: at (0.794, -0.120, -1.060)
C4: at (0.115, -1.108, -0.279)
F5: at (0.877, -2.162, 0.108)
H6: at (-1.303, 0.869, 1.279)
H7: at (-0.491, 2.045, 0.493)
H8: at (1.181, 0.313, 0.994)
H9: at (0.151, 0.283, -1.734)
H10: at (-0.887, -1.415, -0.544)

SMILES: N[C@@H]1N[C@H]1F

C1: at (-2.878, 0.419, 0.441)
C2: at (-1.920, -0.500, 0.515)
C3: at (-0.946, -0.828, -0.588)
C4: at (-1.218, -0.038, -1.807)
N5: at (-1.425, 0.606, -2.743)
N6: at (0.426, -0.671, -0.144)
C7: at (0.874, 0.500, 0.352)
C8: at (2.152, 0.854, 0.613)
N9: at (3.256, 0.003, 0.345)
O10: at (3.041, -1.118, -0.143)
O11: at (4.374, 0.421, 0.613)
H12: at (-3.539, 0.589, 1.277)
H13: at (-3.030, 1.013, -0.450)
H14: at (-1.774, -1.087, 1.413)
H15: at (-1.064, -1.879, -0.853)
H16: at (1.138, -1.312, -0.464)
H17: at (0.110, 1.229, 0.586)
H18: at (2.423, 1.802, 1.036)

SMILES: C=C[C@@H](C#N)N/C=C\[N+](=O)[O-]

C1: at (1.649, 1.972, 1.687)
C2: at (1.242, 0.903, 0.997)
C3: at (1.272, 0.734, -0.445)
C4: at (0.411, 0.078, -1.263)
N5: at (-0.822, -0.442, -1.037)
C6: at (-1.571, -0.235, 0.179)
C7: at (-1.321, -1.478, -1.912)
N8: at (0.876, -0.283, 1.818)
O9: at (0.484, -0.096, 2.960)
O10: at (0.994, -1.383, 1.298)
H11: at (1.950, 2.861, 1.155)
H12: at (1.693, 1.956, 2.764)
H13: at (2.118, 1.189, -0.936)
H14: at (0.722, -0.028, -2.295)
H15: at (-2.628, -0.160, -0.075)
H16: at (-1.445, -1.050, 0.896)
H17: at (-1.267, 0.700, 0.644)
H18: at (-2.387, -1.335, -2.083)
H19: at (-0.802, -1.431, -2.868)
H20: at (-1.168, -2.474, -1.485)

SMILES: C=C(/C=C\N(C)C)[N+](=O)[O-]

C1: at (1.282, 2.338, 0.272)
O2: at (1.671, 1.452, -0.755)
C3: at (2.225, 0.270, -0.223)
C4: at (2.480, -0.668, -1.387)
Br5: at (3.332, -2.270, -0.649)
C6: at (1.269, -1.029, -2.232)
C7: at (0.154, -1.833, -1.561)
C8: at (-0.644, -1.095, -0.517)
C9: at (-1.315, 0.088, -0.825)
C10: at (-2.061, 0.759, 0.136)
C11: at (-2.162, 0.272, 1.440)
C12: at (-2.943, 1.017, 2.486)
C13: at (-1.500, -0.915, 1.746)
C14: at (-0.753, -1.587, 0.783)
H15: at (0.864, 3.221, -0.203)
H16: at (2.142, 2.630, 0.884)
H17: at (0.525, 1.879, 0.913)
H18: at (3.170, 0.485, 0.288)
H19: at (1.542, -0.186, 0.499)
H20: at (3.245, -0.238, -2.028)
H21: at (1.627, -1.592, -3.095)
H22: at (0.872, -0.084, -2.609)
H23: at (0.575, -2.737, -1.121)
H24: at (-0.526, -2.161, -2.350)
H25: at (-1.253, 0.495, -1.826)
H26: at (-2.575, 1.674, -0.130)
H27: at (-3.768, 1.569, 2.038)
H28: at (-3.352, 0.336, 3.229)
H29: at (-2.310, 1.735, 3.008)
H30: at (-1.569, -1.321, 2.747)
H31: at (-0.243, -2.506, 1.045)

SMILES: COC[C@@H](Br)CCc1ccc(C)cc1